## Calculated acidities (gas phase, 298.15 K, machine-learned potential, ±0.5 kcal/mol)

### C=CCC(=O)CN

| ion formed | atom | deprotonation enthalpy (kcal/mol) |
| --- | --- | --- |
| C=C[CH-]C(=O)CN | C | 348.9 |
| C=CCC(=O)[CH-]N | C | 361.7 |
| C=CCC(=O)C[NH-] | N | 382.5 |

### C=CCC1CCOC1=O

| ion formed | atom | deprotonation enthalpy (kcal/mol) |
| --- | --- | --- |
| C=CC[C-]1CCOC1=O | C | 365.5 |